Calculated heats of reaction (isolated molecules, 298.15 K, ±0.6 kcal/mol)

reaction	type	ΔH (kcal/mol)	ΔG (kcal/mol)
ON=CC1CCCCS1 + methane (C) ⇌ C=NO + CC1CCCCS1	exchange of groups with methane	5.2	3.4
ON=CC1CCCCS1 + chlorine (ClCl) ⇌ ON=CC1CCC(Cl)CS1 + hydrogen chloride (Cl)	chlorination of a saturated carbon	-32.1	-31.5